## Isomers, calculated (isolated molecules, 298.15 K)

### C4H2BrN3O2 (±1.9 kJ/mol)

{"isomer": "O=[N+]([O-])c1cnc(Br)nc1", "relative_enthalpy_kj_per_mol": 0}
{"isomer": "O=[N+]([O-])c1nccc(Br)n1", "relative_enthalpy_kj_per_mol": 4}
{"isomer": "O=[N+]([O-])c1ncc(Br)cn1", "relative_enthalpy_kj_per_mol": 13}
{"isomer": "O=[N+]([O-])c1cnc(Br)cn1", "relative_enthalpy_kj_per_mol": 14}

### C8H10OS3 (±2 kJ/mol)

{"isomer": "CSCC(=O)SCc1cccs1", "relative_enthalpy_kj_per_mol": 0}
{"isomer": "CSCOC(=S)Cc1cccs1", "relative_enthalpy_kj_per_mol": 56}
{"isomer": "c1csc(CSSC[C@@H]2CO2)c1", "relative_enthalpy_kj_per_mol": 111}

### C8H11Cl (±1.7 kJ/mol)

{"isomer": "ClC/C=C/C=C/C1CC1", "relative_enthalpy_kj_per_mol": 0}
{"isomer": "C#CCC[C@@H](Cl)C1CC1", "relative_enthalpy_kj_per_mol": 55}

### C7H14BrO4P (±1 kJ/mol)

{"isomer": "COP(=O)(OC)O[C@@H]1CCC[C@H]1Br", "relative_enthalpy_kj_per_mol": 0}
{"isomer": "COP(=O)(OC)O[C@@H]1CCC[C@@H]1Br", "relative_enthalpy_kj_per_mol": 2}

### C14H18O (±1 kJ/mol)

{"isomer": "CC(C)(C)C/C=C/c1cccc(C=O)c1", "relative_enthalpy_kj_per_mol": 0}
{"isomer": "CC(C)(C)C/C=C\\c1cccc(C=O)c1", "relative_enthalpy_kj_per_mol": 10}

### C5H4O2 (±1.4 kJ/mol)

{"isomer": "O=CC=C=CC=O", "relative_enthalpy_kj_per_mol": 0}
{"isomer": "C#C[C@@H]1COC1=O", "relative_enthalpy_kj_per_mol": 15}
{"isomer": "C#CCC(=O)C=O", "relative_enthalpy_kj_per_mol": 30}
{"isomer": "O=CC1=C[C@@H]1C=O", "relative_enthalpy_kj_per_mol": 95}
{"isomer": "C#CC(=O)[C@@H]1CO1", "relative_enthalpy_kj_per_mol": 120}
{"isomer": "C#C[C@@H]1O[C@@H]1C=O", "relative_enthalpy_kj_per_mol": 126}

### C4H6N2S (±0.7 kJ/mol)

{"isomer": "CS/C=N/CC#N", "relative_enthalpy_kj_per_mol": 0}
{"isomer": "CS/C=N\\CC#N", "relative_enthalpy_kj_per_mol": 7}

### C10H18N2O (±1 kJ/mol)

{"isomer": "NC(=O)[C@@H]1CC[C@H]2CCCN[C@@H]2C1", "relative_enthalpy_kj_per_mol": 0}
{"isomer": "NC(=O)[C@@H]1CC[C@@H]2CCCN[C@H]2C1", "relative_enthalpy_kj_per_mol": 1}
{"isomer": "NC(=O)[C@@H]1CC[C@H]2CCCN[C@H]2C1", "relative_enthalpy_kj_per_mol": 2}
{"isomer": "NC(=O)[C@@H]1CC[C@@H]2CCCN[C@@H]2C1", "relative_enthalpy_kj_per_mol": 31}